## Table of single atoms of C, C22, computed

Start (Å):
C (-3.48, -2.31, 0.01); C (-1.89, -2.32, 0.10); C (-0.21, -2.30, -0.01); C (1.44, -2.39, 0.00); C (3.18, -2.30, -0.01); C (3.55, -1.02, -0.11); C (3.55, 0.69, -0.04); C (3.45, 2.29, -0.07); C (1.73, 2.28, 0.02); C (0.25, 2.35, -0.05); C (-1.57, 2.33, 0.01); C (-3.24, 2.33, 0.09); C (-3.49, 0.92, 0.01); C (-3.45, -0.60, -0.08); C (-3.48, -2.28, -1.85); C (-3.50, -2.29, -3.34); C (-3.60, 2.30, -1.75); C (-3.42, 2.35, -3.48); C (3.39, -2.40, -1.80); C (3.48, -2.32, -3.49); C (3.54, 2.44, -1.79); C (3.46, 2.25, -3.56)

Relaxed: C22
Energy released: 1073 kcal/mol, ±2%

Relaxed positions (Å):
C (-2.60, -1.93, -0.69); C (-1.55, -2.70, -0.86); C (-0.18, -2.71, -1.04); C (1.00, -2.47, -1.20); C (2.34, -2.02, -1.36); C (2.48, -0.60, -1.32); C (2.48, 0.61, -1.27); C (2.35, 2.03, -1.19); C (1.02, 2.48, -0.99); C (-0.17, 2.71, -0.83); C (-1.53, 2.70, -0.65); C (-2.59, 1.92, -0.54); C (-2.99, 0.60, -0.54); C (-2.99, -0.62, -0.58); C (-2.85, -3.38, -0.71); C (-3.62, -4.43, -0.65); C (-2.83, 3.37, -0.47); C (-3.61, 4.41, -0.34); C (3.38, -2.85, -1.55); C (4.37, -3.65, -1.73); C (3.40, 2.87, -1.29); C (4.39, 3.68, -1.39)